Geometry, computed (gas phase, Å, at the energy minimum)

N#C/C=C/C[N+](=O)[O-], C4H4N2O2

Rotational constants (GHz): 6.701, 0.848, 0.808

12
N#C/C=C/C[N+](=O)[O-]
C 1.383 0.824 2.210
C 0.968 -0.025 1.137
N 1.735 1.500 3.082
N -0.819 0.051 -1.898
H -1.589 -1.153 -0.404
C -0.615 -0.719 -0.623
H 0.103 -1.500 -0.847
O -0.331 -0.413 -2.913
H -0.809 1.025 0.713
O -1.477 1.074 -1.821
H 1.621 -0.852 0.895
C -0.170 0.188 0.470

N#C/C=C/Cc1ccc(C(F)(F)F)cc1, C11H8F3N

Rotational constants (GHz): 1.259, 0.256, 0.240

23
N#C/C=C/Cc1ccc(C(F)(F)F)cc1
C 3.316 -0.081 -1.558
H 0.485 1.261 1.863
C -2.743 -2.417 1.969
C 0.828 0.049 -1.786
C 1.836 0.626 0.328
C -0.562 0.789 0.051
C 0.580 0.923 0.839
C -0.424 0.347 -1.264
H -3.564 0.054 1.687
C -1.921 1.072 0.623
H -1.303 0.236 -1.885
H 0.927 -0.292 -2.806
F 3.851 1.025 -2.096
H 2.716 0.731 0.945
C 1.956 0.187 -0.986
H -2.585 1.450 -0.158
H -1.069 -1.559 0.936
N -3.295 -3.301 2.475
F 4.173 -0.512 -0.627
F 3.278 -1.003 -2.525
C -2.582 -0.114 1.264
C -2.046 -1.337 1.342
H -1.853 1.867 1.370

N#CC/C=C/C(F)F, C5H5F2N

Rotational constants (GHz): 4.555, 0.970, 0.831

13
N#CC/C=C/C(F)F
C 0.327 0.604 0.230
H -0.295 -2.189 -1.257
F 1.185 0.332 2.405
C -1.070 -0.420 -2.034
C -0.078 -0.661 0.222
H 0.129 -1.296 1.072
H 2.074 1.538 1.108
H 0.138 1.269 -0.603
F 0.392 2.290 1.837
C 1.071 1.205 1.374
H -1.801 -1.669 -0.538
N -1.237 0.309 -2.915
C -0.836 -1.312 -0.901